# Enthalpies of isomers (calculated, gas phase, 298.15 K)

## C7H8O4 (±0.9 kJ/mol)

isomer: ΔH relative to the lowest isomer listed (kJ/mol)
O=C(O)CC(=O)/C=C\[C@@H]1CO1: 6.4
O=C(O)CC(=O)/C=C/[C@@H]1CO1: 0.0

## C14H22N4O2S (±1.3 kJ/mol)

C[C@@H]1CCC[C@H]2C[C@H](C(N)=O)C[C@@H]([C@@H](O)c3nnsn3)[C@@H]21: 12.6
C[C@@H]1CCC[C@H]2C[C@@H](C(N)=O)C[C@H]([C@@H](O)c3nnsn3)[C@@H]21: 11.9
C[C@@H]1CCC[C@@H]2C[C@@H](C(N)=O)C[C@H]([C@H](O)c3nnsn3)[C@H]21: 0.8
C[C@@H]1CCC[C@@H]2C[C@@H](C(N)=O)C[C@H]([C@@H](O)c3nnsn3)[C@H]21: 0.0

## C4H10ClN (±1.2 kJ/mol)

C[C@@H](Cl)N(C)C: 42.7
NCCCCCl: 31.7
C[C@@H](N)CCCl: 17.3
CC[C@@H](N)CCl: 17.1
CC(C)(N)CCl: 2.1
CCC[C@@H](N)Cl: 0.0

## C14H26N4O2S (±1.3 kJ/mol)

NC[C@@H]1CN[C@@H]2CO[C@H](S[C@@]3(/C=N\O)CCNC3)C[C@@H]2C1: 32.7
NC[C@@H]1CN[C@@H]2CO[C@H](S[C@]3(/C=N\O)CCNC3)C[C@@H]2C1: 27.4
NC[C@@H]1CN[C@@H]2CO[C@H](S[C@@]3(/C=N/O)CCNC3)C[C@@H]2C1: 15.0
NC[C@@H]1CN[C@@H]2CO[C@H](S[C@@]3(/C=N/O)CCNC3)C[C@H]2C1: 0.0

## C15H23BO3 (±3 kJ/mol)

COB(OCO)C1(CCc2ccccc2)CCCC1: 73.4
OB(O)[C@@H]1OCCCC[C@@H]1CCCc1ccccc1: 0.0

## C17H24F3NOS (±1.4 kJ/mol)

FC(F)(F)c1c[nH]c(S[C@@H]2CCC[C@H]3CCCCC[C@H]3OC2)c1: 4.7
FC(F)(F)c1c[nH]c(S[C@@H]2CCC[C@@H]3CCCCC[C@H]3OC2)c1: 3.4
FC(F)(F)c1c[nH]c(S[C@@H]2CCC[C@H]3CCCCC[C@@H]3OC2)c1: 2.5
FC(F)(F)c1c[nH]c(S[C@@H]2CCC[C@@H]3CCCCC[C@@H]3OC2)c1: 0.0